# Electron affinities of radicals (computed, gas phase, 298.15 K, ±0.02 eV)

| radical | anion | electron affinity (eV) |
| --- | --- | --- |
| [CH2]C(=O)NN1CC1N(C)C | [CH2-]C(=O)NN1CC1N(C)C | 1.772 |
| CC(=O)[N]N1CC1N(C)C | CC(=O)[N-]N1CC1N(C)C | 2.281 |